Reaction enthalpies from bond strengths, calculated (isolated molecules, 298.15 K, bond dissociation enthalpies in kcal/mol, from a machine-learned potential, ±0.6 kcal/mol):

CCC(C)c1cccc(C(=O)OC)c1 + methane (C) → ethane (CC) + COC(=O)c1cccc(C(C)C)c1
Broken: C-C in CCC(C)c1cccc(C(=O)OC)c1 90.0, C-H in methane (C) 104.7
Formed: C-C in ethane (CC) 90.0, C-H in COC(=O)c1cccc(C(C)C)c1 101.6
ΔH = 194.7 - 191.6 = 3.1 kcal/mol